Calculated geometry and vibrations (gas phase, Å, at the energy minimum)

**CC(=O)C[C@H]1C=C[C@@H]([N+](=O)[O-])C=C1, C9H11NO3**

24
CC(=O)C[C@H]1C=C[C@@H]([N+](=O)[O-])C=C1
H 1.5846 1.2187 -2.3275
N 1.2530 -1.6398 -2.1847
C -0.9689 0.6184 -0.0444
H 0.1223 -0.3803 3.9243
C 0.7391 0.7370 -1.8548
C -0.5082 -0.0054 1.2805
C 0.6853 0.4498 3.4983
H 0.2617 -0.4721 -3.5664
H -2.5998 -0.7899 -0.5349
O -0.1998 2.1984 2.1439
C -1.0938 -0.9602 -1.9711
O 1.4497 -1.9237 -1.0158
C -0.0238 1.0088 2.2941
C 0.1866 1.2507 -0.7572
H 0.5803 2.1627 -0.3294
H 0.8323 1.2281 4.2403
H 1.6528 0.0544 3.1862
C 0.2412 -0.5244 -2.4810
C -1.6348 -0.4330 -0.8749
H -1.6912 1.4006 0.2032
H -1.6034 -1.7371 -2.5252
H -1.3351 -0.5506 1.7477
H 0.2755 -0.7424 1.0910
O 1.7941 -2.1686 -3.1422

Frequencies (harmonic, cm-1): 18, 35, 52, 88, 116, 130, 175, 205, 281, 299, 358, 402, 455, 475, 510, 577, 580, 619, 700, 719, 776, 809, 817, 843, 902, 912, 926, 966, 989, 1000, 1011, 1022, 1064, 1093, 1131, 1188, 1192, 1216, 1220, 1289, 1296, 1368, 1376, 1382, 1395, 1403, 1421, 1444, 1459, 1474, 1486, 1613, 1687, 1731, 1772, 3024, 3044, 3044, 3081, 3115, 3115, 3161, 3165, 3179, 3189, 3199
Zero-point energy: 119.8 kcal/mol
Entropy at 298.15 K (vibrations below 60 cm^-1 counted as 60): 468.2 J/(mol K)
Rotational constants (GHz): 1.562, 0.469, 0.431

**C=Cc1cc([Si](C)(C)CF)nc(OC(=O)c2n[nH]c(C)c2Br)n1, C14H16BrFN4O2Si**

39
C=Cc1cc([Si](C)(C)CF)nc(OC(=O)c2n[nH]c(C)c2Br)n1
N 1.0984 -1.5793 2.3757
C 2.6095 -1.8302 0.8465
Si 0.2194 2.0776 -0.9469
C 1.3603 -2.3315 0.4263
H 1.4121 1.3351 -2.9633
C 3.3052 -0.6246 3.0593
H -4.5555 -2.8294 -0.6069
H 0.1202 2.4601 -3.3820
O -0.3111 -2.8805 -1.2300
H 1.6351 3.0737 -2.7181
H -4.8811 0.2011 -0.2852
C 1.0185 -2.9472 -0.8701
H 2.3996 2.5035 0.2287
H 4.3396 -0.8002 2.7760
C 2.4044 -1.3337 2.1164
H -6.1323 -1.8961 -0.2956
N 0.4411 -2.1713 1.3745
H -1.5810 3.7791 -1.0034
Br 4.2050 -1.7426 -0.1061
H 0.5939 -1.3375 3.2097
C 1.6495 1.7098 0.2301
C -5.0638 -1.8894 -0.4490
C -0.8933 0.5579 -0.8963
C 0.9140 2.2572 -2.6626
H 3.1610 -0.9779 4.0793
F 1.1758 1.5856 1.5527
C -0.9654 -1.7034 -1.0437
N -0.2394 -0.5964 -1.1328
H 3.1142 0.4482 3.0325
C -2.9269 -0.6759 -0.6534
C -0.7174 3.5771 -0.3685
C -2.2588 0.5508 -0.6386
O 1.7918 -3.5455 -1.5536
H 2.1430 0.7719 -0.0314
N -2.2634 -1.8220 -0.8472
H -0.0778 4.4603 -0.3894
H -1.0681 3.4425 0.6552
C -4.3778 -0.7441 -0.4443
H -2.7988 1.4671 -0.4445

Frequencies (harmonic, cm-1): 21, 23, 29, 43, 56, 63, 68, 78, 91, 104, 109, 113, 130, 149, 161, 168, 180, 183, 192, 202, 210, 227, 242, 260, 307, 325, 344, 348, 366, 409, 444, 473, 519, 542, 564, 584, 615, 638, 638, 660, 690, 692, 706, 711, 728, 753, 776, 781, 797, 817, 821, 849, 867, 889, 900, 976, 976, 1002, 1005, 1011, 1013, 1022, 1067, 1099, 1119, 1152, 1175, 1213, 1231, 1252, 1290, 1294, 1304, 1316, 1326, 1332, 1376, 1413, 1442, 1445, 1459, 1461, 1466, 1469, 1470, 1474, 1474, 1487, 1492, 1523, 1562, 1611, 1614, 1680, 1833, 3031, 3032, 3038, 3046, 3098, 3114, 3116, 3117, 3119, 3122, 3146, 3159, 3176, 3193, 3260, 3662
Zero-point energy: 180.1 kcal/mol
Entropy at 298.15 K (vibrations below 60 cm^-1 counted as 60): 718.3 J/(mol K)
Rotational constants (GHz): 0.275, 0.154, 0.127

**C=C/C=N/CF, C4H6FN**

12
C=C/C=N/CF
C -1.5140 -0.3949 1.6608
C 1.5693 0.4877 -1.8673
C 1.3131 -0.0609 -0.6760
F -2.4405 0.3002 0.8921
C -0.0018 0.0315 -0.0565
H 2.0717 -0.5981 -0.1227
H 2.5440 0.4162 -2.3251
H -0.7769 0.5662 -0.6057
N -0.2209 -0.4982 1.0816
H -1.9113 -1.3970 1.8140
H -1.4330 0.1252 2.6138
H 0.8002 1.0222 -2.4088

Frequencies (harmonic, cm-1): 125, 160, 193, 279, 344, 488, 658, 660, 940, 952, 980, 1025, 1026, 1078, 1111, 1214, 1292, 1307, 1364, 1415, 1464, 1504, 1662, 1711, 3069, 3095, 3122, 3152, 3190, 3249
Zero-point energy: 59.8 kcal/mol
Entropy at 298.15 K (vibrations below 60 cm^-1 counted as 60): 329.8 J/(mol K)
Rotational constants (GHz): 11.744, 1.687, 1.489

**C=C/C=N\CF, C4H6FN**

12
C=C/C=N\CF
H 1.6883 -0.6282 -0.5917
C 0.6540 -0.3347 -0.4144
H 1.3837 1.0147 2.6413
N -0.1548 -0.6298 -1.3531
H -2.0663 -1.3135 -1.4968
H 2.4820 0.1879 1.4066
C 1.4915 0.5238 1.6857
F -2.0967 0.2674 -0.2723
C -1.5411 -0.3663 -1.3855
H -0.5402 0.6695 1.1490
H -1.7462 0.2734 -2.2424
C 0.4457 0.3357 0.8736

Frequencies (harmonic, cm-1): 92, 119, 212, 306, 381, 461, 667, 723, 922, 951, 965, 996, 1024, 1040, 1104, 1190, 1304, 1319, 1400, 1418, 1471, 1497, 1654, 1726, 3069, 3092, 3122, 3146, 3237, 3256
Zero-point energy: 59.9 kcal/mol
Entropy at 298.15 K (vibrations below 60 cm^-1 counted as 60): 332.6 J/(mol K)
Rotational constants (GHz): 7.733, 2.279, 1.780

**C[C@@H]1C[C@@H]2C[C@]2(Cl)C1, C7H11Cl**

19
C[C@@H]1C[C@@H]2C[C@]2(Cl)C1
H 1.7667 -0.7228 -0.7955
C -1.4658 -0.4545 -0.1654
H -1.2318 1.2999 1.1010
H -2.4896 -0.6413 -0.4527
H 0.7630 1.8802 -0.7596
C 0.5225 0.9883 -0.1807
H 1.1273 1.9478 1.6614
H 2.4224 1.0670 0.8522
H -1.2787 -2.5013 0.6510
C 0.8141 -0.2565 -1.0513
Cl -0.6682 -2.3438 -2.1338
C 1.3595 1.0473 1.0924
C -1.0043 0.9632 0.0879
H -1.5210 1.6325 -0.6007
H 1.1839 0.1924 1.7438
C -0.3528 -1.1923 -0.8447
C -0.7375 -1.5735 0.5469
H 0.8496 0.0121 -2.1069
H -0.0593 -1.3446 1.3550

Frequencies (harmonic, cm-1): 128, 152, 213, 249, 323, 366, 382, 408, 467, 647, 702, 796, 811, 886, 908, 922, 954, 957, 995, 1021, 1062, 1063, 1083, 1137, 1154, 1185, 1212, 1267, 1274, 1300, 1335, 1355, 1377, 1397, 1421, 1485, 1495, 1504, 1509, 1513, 3038, 3042, 3049, 3060, 3087, 3099, 3110, 3119, 3154, 3194, 3244
Zero-point energy: 103.8 kcal/mol
Entropy at 298.15 K (vibrations below 60 cm^-1 counted as 60): 360.9 J/(mol K)
Rotational constants (GHz): 3.505, 1.164, 1.068

**C[C@@H]1C[C@H]2C[C@@]2(Cl)C1, C7H11Cl**

19
C[C@@H]1C[C@H]2C[C@@]2(Cl)C1
C -0.8765 2.1537 0.0526
H -0.1467 0.4107 1.9210
Cl 2.8378 -1.4423 -0.4793
C -0.5804 0.6837 -0.1847
H 1.5398 1.1086 -0.3610
H -1.8598 2.2875 0.5035
H -1.3376 0.2855 -0.8633
H -0.8566 2.7158 -0.8809
C 0.2984 -1.3491 0.7967
H -0.1354 2.5887 0.7245
C -0.5875 -0.1627 1.1015
H 0.7196 -1.9330 1.6012
C 0.8049 0.4296 -0.8001
H 0.4726 -3.0537 -0.5994
H -1.5987 -0.4432 1.3992
C 0.1077 -2.0404 -0.5362
C 1.1482 -0.9788 -0.3830
H 0.8198 0.5682 -1.8813
H -0.7696 -1.8287 -1.1313

Frequencies (harmonic, cm-1): 131, 190, 227, 253, 328, 352, 396, 430, 450, 596, 663, 816, 848, 883, 895, 927, 955, 961, 991, 1029, 1059, 1072, 1110, 1129, 1172, 1190, 1194, 1269, 1289, 1314, 1322, 1354, 1383, 1402, 1417, 1490, 1493, 1504, 1505, 1510, 3030, 3032, 3038, 3045, 3085, 3095, 3108, 3110, 3142, 3196, 3238
Zero-point energy: 103.8 kcal/mol
Entropy at 298.15 K (vibrations below 60 cm^-1 counted as 60): 359.0 J/(mol K)
Rotational constants (GHz): 3.396, 1.161, 0.998